**Computed proton affinities (gas phase, 298.15 K, ±0.02 eV)**

COC(=O)C(CBr)CCC(C)(C)C

| ion formed | atom | proton affinity (eV) |
| --- | --- | --- |
| COC(=[OH+])C(CBr)CCC(C)(C)C | O | 8.844 |
| C[OH+]C(=O)C(CBr)CCC(C)(C)C | O | 8.080 |

COC(=O)C(CCC1CC1)CC(C)C

| ion formed | atom | proton affinity (eV) |
| --- | --- | --- |
| COC(=[OH+])C(CCC1CC1)CC(C)C | O | 8.860 |
| C[OH+]C(=O)C(CCC1CC1)CC(C)C | O | 8.267 |

COC(=O)C(CCCN)CS(C)(=O)=O

| ion formed | atom | proton affinity (eV) |
| --- | --- | --- |
| COC(=O)C(CCC[NH3+])CS(C)(=O)=O | N | 10.253 |

COC(=O)C(CCF)CC(C)C

| ion formed | atom | proton affinity (eV) |
| --- | --- | --- |
| COC(=[OH+])C(CCF)CC(C)C | O | 9.078 |
| C[OH+]C(=O)C(CCF)CC(C)C | O | 8.276 |

COC(=O)C(CCN(C)C)COC(C)=O

| ion formed | atom | proton affinity (eV) |
| --- | --- | --- |
| COC(=O)C(CC[NH+](C)C)COC(C)=O | N | 10.402 |

COC(=O)C(CCO)CC(F)(F)F

| ion formed | atom | proton affinity (eV) |
| --- | --- | --- |
| COC(=[OH+])C(CCO)CC(F)(F)F | O | 9.082 |
| C[OH+]C(=O)C(CCO)CC(F)(F)F | O | 8.435 |